**Computed reaction thermochemistry (isolated molecules, 298.15 K, ±0.6 kcal/mol)**

reaction,type,reaction enthalpy (kcal/mol),Gibbs energy of reaction (kcal/mol),log10 K
CP(C)CC(N)(O)O → CP(C)C=C(N)O + O,loss of water,11.1,-0.7,0.5
CP(C)CC(N)(O)O + C → CC(N)(O)O + CP(C)C,exchange of groups with methane,2.7,0.8,-0.6
CP(C)CC(N)(O)O + C → CCP(C)C + NC(O)O,exchange of groups with methane,9.3,6.3,-4.6
CP(C)CC(N)(O)O + ClCl → CP(C)C(Cl)C(N)(O)O + Cl,chlorination of a saturated carbon,-29.1,-28.1,20.6
CP(C)CC(N)(O)O + ClCl → CP(CCl)CC(N)(O)O + Cl,chlorination of a saturated carbon,-27.1,-26.5,19.4